## Effects of one substituent (computed, gas phase, 298.15 K, machine-learned potential, ±2 kJ/mol)

### Bond dissociation enthalpy

substituent: molecule; product; bond dissociation enthalpy (kJ/mol)
carboxy: O=C(O)C(=O)CF; O=C(O)C(=O)[CH]F + [H]; 370.8
H: O=CCF; O=C[CH]F + [H]; 375.0
phenyl: O=C(CF)c1ccccc1; O=C([CH]F)c1ccccc1 + [H]; 379.8
2-hydroxyethyl: O=C(CF)CCO; O=C([CH]F)CCO + [H]; 380.0
benzyl: O=C(CF)Cc1ccccc1; O=C([CH]F)Cc1ccccc1 + [H]; 380.6
2-oxopropyl: CC(=O)CC(=O)CF; CC(=O)CC(=O)[CH]F + [H]; 383.3
acetoxy: CC(=O)OC(=O)CF; CC(=O)OC(=O)[CH]F + [H]; 388.9
trifluoromethoxy: O=C(CF)OC(F)(F)F; O=C([CH]F)OC(F)(F)F + [H]; 390.0

substituent: molecule; product; bond dissociation enthalpy (kJ/mol)
amino: COC(C)CCN; [CH2]C(CCN)OC + [H]; 425.9
benzyl: COC(C)CCCc1ccccc1; [CH2]C(CCCc1ccccc1)OC + [H]; 425.9
tert-butyl: COC(C)CCC(C)(C)C; [CH2]C(CCC(C)(C)C)OC + [H]; 426.1
hydroxymethyl: COC(C)CCCO; [CH2]C(CCCO)OC + [H]; 426.2
methoxy: COCCC(C)OC; [CH2]C(CCOC)OC + [H]; 426.5
formyl: COC(C)CCC=O; [CH2]C(CCC=O)OC + [H]; 426.9
carboxy: COC(C)CCC(=O)O; [CH2]C(CCC(=O)O)OC + [H]; 427.0
methylsulfonyl: COC(C)CCS(C)(=O)=O; [CH2]C(CCS(C)(=O)=O)OC + [H]; 428.2

### Hydration of the carbonyl group with O

substituent: molecule; product; reaction enthalpy (kJ/mol)
phenoxy: O=C1CCCC1Oc1ccccc1; OC1(O)CCCC1Oc1ccccc1; -30.2
chloro: O=C1CCCC1Cl; OC1(O)CCCC1Cl; -28.8
acetamido: CC(=O)NC1CCCC1=O; CC(=O)NC1CCCC1(O)O; -26.7
hydroxy: O=C1CCCC1O; OC1CCCC1(O)O; -24.5
difluoromethyl: O=C1CCCC1C(F)F; OC1(O)CCCC1C(F)F; -21.8
4-nitrophenyl: O=C1CCCC1c1ccc([N+](=O)[O-])cc1; O=[N+]([O-])c1ccc(C2CCCC2(O)O)cc1; -21.5
silyl: O=C1CCCC1[SiH3]; OC1(O)CCCC1[SiH3]; -9.4
dihydroxyboryl: O=C1CCCC1B(O)O; OB(O)C1CCCC1(O)O; 0.8